# Acidities of N#CCCOCOCB(O)O, calculated (isolated molecules, 298.15 K, machine-learned potential, ±2 kJ/mol)

{"ion_formed": "N#CCCOCOCB([O-])O", "atom": "O", "deprotonation_enthalpy_kj_per_mol": 1471.4}
{"ion_formed": "N#C[CH-]COCOCB(O)O", "atom": "C", "deprotonation_enthalpy_kj_per_mol": 1485.6}